**Calculated tautomeric equilibria (gas phase, 298.15 K, ±1.7 kJ/mol)**

tautomer A: tautomer B | ΔH (A to B) (kJ/mol) | ΔG (A to B) (kJ/mol) | B at equilibrium (%)
- C#CCC=C(O)N=C: C#CCCC(=O)N=C | -49.7 | -52.5 | >99
- C=C(O)C=CNCCN: CC(=O)CC=NCCN | -39.3 | -43.2 | >99
- CC(O)=CC=NCCN: CC(=O)CC=NCCN | 14.0 | 9.1 | 3
- C=C(O)CC=NCCN: CC(=O)CC=NCCN | -42.0 | -45.6 | >99
- CC(=O)C=CNCCN: CC(=O)CC=NCCN | 28.0 | 28.1 | <1
- OC(=Nc1ccccc1)c1ccncn1: O=C(Nc1ccccc1)c1ccncn1 | -54.5 | -53.6 | >99
- C=C(O)C1=CCC(O)=N1: CC(=O)c1ccc(O)[nH]1 | -81.5 | -86.0 | >99
- CC(=O)C1C=CC(=O)N1: CC(=O)c1ccc(O)[nH]1 | -4.7 | -5.5 | 90
- CC(O)=C1C=CC(O)=N1: CC(=O)c1ccc(O)[nH]1 | -25.8 | -30.7 | >99
- CC(=O)C1=CCC(=O)N1: CC(=O)c1ccc(O)[nH]1 | 13.9 | 14.2 | <1